Geometry (calculated, gas phase, Å, at the energy minimum)

19
C8H8BrNO
C 0.117 -2.308 1.473
O -2.279 1.220 -0.634
H -0.523 -1.242 -1.679
C 0.362 -1.081 2.076
H -0.395 -3.323 -0.349
H 0.601 -1.017 3.127
H 0.997 2.739 -1.981
C -0.021 0.039 -0.044
C 0.290 0.077 1.313
H 1.703 1.108 -2.043
Br 0.597 1.738 2.162
C -0.198 -2.370 0.120
N -1.162 1.859 -1.194
H -2.997 1.792 -0.915
H 1.875 2.078 -0.584
H 0.172 -3.212 2.063
C -0.267 -1.204 -0.629
C -0.074 1.269 -0.876
C 1.202 1.839 -1.408

Structure: C/C(=N/O)c1ccccc1Br

36
C11H18N2O3SSi
Si 0.716 0.555 -0.655
H -0.122 2.278 0.974
C 1.063 -2.220 -0.538
H -2.369 1.109 0.536
H -0.448 -2.877 2.926
H 1.149 0.016 3.661
H -1.515 -0.058 -1.650
H 2.329 1.535 -2.208
H 1.119 2.892 -0.122
H 2.309 -0.211 -2.438
C -0.022 -2.692 1.949
S -1.428 2.218 -2.102
O -1.919 0.282 0.753
H -0.054 -1.089 4.304
H 1.507 -2.058 -1.512
C 0.809 2.032 0.472
H -0.407 0.648 4.244
H 1.374 -4.341 -0.653
H -3.398 2.275 -3.116
C 0.577 -1.124 0.188
C -0.717 0.630 -1.924
N -2.447 2.076 -3.391
C 0.024 -1.386 1.459
O -0.387 3.128 -2.474
C 0.996 -3.523 -0.056
C 0.078 -0.175 3.725
H 3.162 0.483 -1.059
H 0.389 -4.766 1.588
C 2.274 0.577 -1.686
H -2.138 2.658 -4.156
C 0.448 -3.760 1.196
N -1.433 0.506 2.048
H 1.572 1.856 1.233
H -0.334 0.363 -2.909
O -2.256 2.484 -0.958
C -0.502 -0.318 2.352

Structure: C/C(=N/O)c1ccccc1[Si](C)(C)CS(N)(=O)=O

36
C11H18N2O3SSi
H -3.525 -1.136 -1.830
H 1.571 2.471 1.797
H -1.498 -0.397 2.412
H -1.430 4.481 -1.080
C 2.019 -0.250 0.300
H -0.764 -1.795 1.619
H 0.129 2.178 2.777
O -0.465 -2.819 -0.911
C -2.219 2.753 -2.079
H 1.912 -0.467 -0.760
H -0.092 3.181 0.499
H 0.028 -1.048 3.010
N 4.125 -1.921 0.418
H 0.331 -3.042 -0.402
C -1.444 0.611 -1.248
H 4.838 -1.823 1.126
H 1.579 1.202 3.019
C -1.459 -0.861 -1.373
C -0.552 -0.849 2.108
C -2.222 1.364 -2.128
H -2.828 0.862 -2.869
C 0.962 1.694 2.264
H -2.434 -1.507 -3.163
H -2.560 -2.628 -1.808
S 2.626 -1.696 1.069
O 1.836 -2.822 0.647
C -1.439 3.401 -1.134
O 2.795 -1.422 2.463
C -0.675 2.653 -0.242
N -0.455 -1.439 -0.826
H 4.176 -2.810 -0.057
C -2.563 -1.578 -2.082
Si 0.377 0.382 1.059
H 2.793 0.505 0.446
H -2.823 3.319 -2.774
C -0.651 1.254 -0.266

Structure: C/C(=N\O)c1ccccc1[Si](C)(C)CS(N)(=O)=O

21
C6H8BN3O3
N 1.313 -1.503 -1.135
O 2.142 -1.250 -0.034
C 0.019 0.910 0.632
H 0.494 3.250 1.062
H -1.263 -0.333 -2.374
B 0.891 1.930 -0.238
C 0.119 -1.080 -0.934
H 2.984 -1.610 -0.323
O 0.979 3.193 0.229
H -1.558 1.159 3.478
O 1.512 1.634 -1.404
N -0.447 1.456 1.775
H -0.417 -1.821 -2.859
C -1.204 0.703 2.564
C -0.318 -0.409 0.315
N -1.578 -0.558 2.343
C -0.877 -1.292 -2.028
C -1.132 -1.097 1.211
H -1.725 -1.868 -1.656
H -1.427 -2.121 1.013
H 1.493 0.705 -1.637

Structure: C/C(=N/O)c1cncnc1B(O)O

21
C6H8BN3O3
H 0.457 1.628 1.437
O -3.102 1.536 0.509
H -0.852 2.754 1.023
H -3.962 1.355 0.123
C -0.066 0.113 -0.721
O 0.162 -0.972 2.224
N 0.783 -0.254 -2.935
C -1.040 0.847 0.119
C -0.067 0.336 -2.101
H -0.787 1.020 -2.531
H 2.373 -1.559 -3.032
C -0.609 1.717 1.259
B 1.017 -1.357 1.244
N -2.253 0.753 -0.283
N 1.743 -1.390 -1.082
H -1.148 1.449 2.163
C 0.871 -0.801 -0.234
H 0.345 -1.422 3.052
H 2.473 -2.417 0.655
O 2.000 -2.254 1.483
C 1.661 -1.084 -2.371

Structure: C/C(=N\O)c1cncnc1B(O)O

32
C9H11BN6O4S
B 2.429 -3.103 -0.435
H 0.151 2.416 -3.433
N -0.643 3.467 1.083
H 0.067 0.649 -3.473
H -0.113 4.296 0.879
H 2.730 -4.579 -1.648
N 1.980 -1.069 0.915
H -1.832 0.230 3.241
O -2.232 -0.038 -0.644
H -1.903 -0.952 -0.649
C 0.266 1.489 -1.531
C 0.550 1.505 -3.001
H -3.384 0.344 1.017
O -1.348 -1.879 0.948
C -2.333 0.280 0.714
C 1.879 -1.642 -0.282
N -1.861 2.180 2.237
H 1.129 -1.150 -2.296
N -0.452 2.440 -1.058
O 2.379 -3.686 -1.659
N -1.216 3.311 2.282
C -1.690 1.596 1.020
C -1.713 -0.869 1.530
S 1.309 0.422 0.892
C 0.868 0.379 -0.767
C 1.267 -0.836 -1.274
H 1.620 1.429 -3.193
C -0.882 2.417 0.260
O 2.948 -3.758 0.632
H -1.210 -1.389 3.416
H 2.904 -3.209 1.420
N -1.665 -0.689 2.859

Structure: C/C(=N/c1[nH]nnc1[C@@H](O)C(N)=O)c1cc(B(O)O)ns1